**Electron affinities of radicals, computed (isolated molecules, 298.15 K, machine-learned potential, ±0.03 eV)**

radical                            anion                               electron affinity (eV)
CSc1cc(C([O])=O)cc(C(C)(C)C)c1     CSc1cc(C(=O)[O-])cc(C(C)(C)C)c1     3.691
[CH2]C(=O)c1cc(SC)cc(C(C)=O)c1     [CH2-]C(=O)c1cc(SC)cc(C(C)=O)c1     2.395
CSc1cc(C[O])cc(Cc2ccccc2)c1        CSc1cc(C[O-])cc(Cc2ccccc2)c1        2.326
CSc1cc(C[O])cc(S(C)(=O)=O)c1       CSc1cc(C[O-])cc(S(C)(=O)=O)c1       2.673
[CH2]S(=O)(=O)c1cc(CO)cc(SC)c1     [CH2-]S(=O)(=O)c1cc(CO)cc(SC)c1     2.520
CSc1cc([NH])cc(OC(C)=O)c1          CSc1cc([NH-])cc(OC(C)=O)c1          2.118
[CH2]C(=O)Oc1cc(N)cc(SC)c1         [CH2-]C(=O)Oc1cc(N)cc(SC)c1         2.254
CSc1cc([N]C(C)=O)cc(C(F)(F)F)c1    CSc1cc([N-]C(C)=O)cc(C(F)(F)F)c1    3.157
[CH2]C(=O)Nc1cc(SC)cc(C(F)(F)F)c1  [CH2-]C(=O)Nc1cc(SC)cc(C(F)(F)F)c1  2.313
Cc1cc(Br)cc(C([NH])=O)c1           Cc1cc(Br)cc(C([NH-])=O)c1           3.249